Computed conformers (gas phase, atoms numbered as in the SMILES, hydrogens last, ±0.4 kJ/mol)

**CO/C=C\C=N/CC#N**

conformer	shape	relative energy (kJ/mol)
1	C1-O2-C3-C4 174°; C3-C4-C5-N6 179°; C5-N6-C7-C8 70°	0.0
2	C1-O2-C3-C4 -177°; C3-C4-C5-N6 179°; C5-N6-C7-C8 -178°	3.1

**FC(F)(F)O[C@@H]1CC[C@@H](OCc2nnco2)CCC[C@H]1Br**

conformer	shape	relative energy (kJ/mol)
1	F1-C2-O5-C6 178°; C2-O5-C6-C7 -106°; C8-C9-O10-C11 -166°; C9-O10-C11-C12 61°; O10-C11-C12-N13 -113°	0.0
2	F1-C2-O5-C6 179°; C2-O5-C6-C7 -101°; C8-C9-O10-C11 -173°; C9-O10-C11-C12 -86°; O10-C11-C12-N13 133°	1.2
3	F1-C2-O5-C6 178°; C2-O5-C6-C7 -101°; C8-C9-O10-C11 -172°; C9-O10-C11-C12 60°; O10-C11-C12-N13 -113°	2.4
4	F1-C2-O5-C6 -179°; C2-O5-C6-C7 -94°; C8-C9-O10-C11 -156°; C9-O10-C11-C12 -174°; O10-C11-C12-N13 121°	4.5
5	F1-C2-O5-C6 177°; C2-O5-C6-C7 -98°; C8-C9-O10-C11 -89°; C9-O10-C11-C12 -75°; O10-C11-C12-N13 6°	7.8

**FC(F)(F)O[C@@H]1CC[C@H](OCc2nnco2)CCC[C@H]1Br**

conformer	shape	relative energy (kJ/mol)
1	F1-C2-O5-C6 61°; C2-O5-C6-C7 -98°; C8-C9-O10-C11 85°; C9-O10-C11-C12 72°; O10-C11-C12-N13 -108°	0.0
2	F1-C2-O5-C6 60°; C2-O5-C6-C7 -99°; C8-C9-O10-C11 147°; C9-O10-C11-C12 -72°; O10-C11-C12-N13 110°	0.0
3	F1-C2-O5-C6 -62°; C2-O5-C6-C7 -98°; C8-C9-O10-C11 58°; C9-O10-C11-C12 60°; O10-C11-C12-N13 -111°	2.1
4	F1-C2-O5-C6 -60°; C2-O5-C6-C7 -96°; C8-C9-O10-C11 151°; C9-O10-C11-C12 -74°; O10-C11-C12-N13 106°	2.3
5	F1-C2-O5-C6 62°; C2-O5-C6-C7 -123°; C8-C9-O10-C11 82°; C9-O10-C11-C12 73°; O10-C11-C12-N13 -105°	3.0

**O=C(O)CC(=O)CCC(=O)OC(F)(F)F**

conformer	shape	relative energy (kJ/mol)
1	O1-C2-O3-H16 0°; O1-C2-C4-C5 1°; C2-C4-C5-O6 125°; C4-C5-C7-C8 -152°; C5-C7-C8-C9 65°	0.0
2	O1-C2-O3-H16 1°; O1-C2-C4-C5 1°; C2-C4-C5-O6 -126°; C4-C5-C7-C8 144°; C5-C7-C8-C9 -66°	0.0
3	O1-C2-O3-H16 -4°; O1-C2-C4-C5 86°; C2-C4-C5-O6 116°; C4-C5-C7-C8 152°; C5-C7-C8-C9 -65°	2.0
4	O1-C2-O3-H16 -174°; O1-C2-C4-C5 157°; C2-C4-C5-O6 25°; C4-C5-C7-C8 -160°; C5-C7-C8-C9 66°; hydrogen bond O3-H···O6 1.77 Å	2.1
5	O1-C2-O3-H16 0°; O1-C2-C4-C5 6°; C2-C4-C5-O6 105°; C4-C5-C7-C8 170°; C5-C7-C8-C9 175°	4.8